Computed reaction thermochemistry (gas phase, 298.15 K, machine-learned potential, ±0.6 kcal/mol)

reaction	type	reaction enthalpy (kcal/mol)	ΔG (kcal/mol)
CN(C)COC(=O)c1cccc(Cl)c1 + ClCl = CN(C)COC(=O)c1ccc(Cl)c(Cl)c1 + Cl	chlorination of the aromatic ring	-27.0	-26.7
CN(C)COC(=O)c1cccc(Cl)c1 + C = CN(C)COC=O + Cc1cccc(Cl)c1	exchange of groups with methane	9.9	6.3
CN(C)COC(=O)c1cccc(Cl)c1 + O[N+](=O)[O-] = CN(C)COC(=O)c1cc(Cl)ccc1[N+](=O)[O-] + O	nitration of the aromatic ring with nitric acid	-23.6	-22.2
CN(C)COC(=O)c1cccc(Cl)c1 + ClCl = CN(C)COC(=O)c1cc(Cl)ccc1Cl + Cl	chlorination of the aromatic ring	-23.7	-23.4
CN(C)COC(=O)c1cccc(Cl)c1 + O = CN(C)CO + O=C(O)c1cccc(Cl)c1	hydrolysis of the C(=O)-O bond	5.0	3.0
CN(C)COC(=O)c1cccc(Cl)c1 + ClCl = CN(CCl)COC(=O)c1cccc(Cl)c1 + Cl	chlorination of a saturated carbon	-31.8	-31.3
CN(C)COC(=O)c1cccc(Cl)c1 + O[N+](=O)[O-] = CN(C)COC(=O)c1cc(Cl)cc([N+](=O)[O-])c1 + O	nitration of the aromatic ring with nitric acid	-28.2	-27.0
CN(C)COC(=O)c1cccc(Cl)c1 + ClCl = CN(C)C(Cl)OC(=O)c1cccc(Cl)c1 + Cl	chlorination of a saturated carbon	-31.2	-30.7
C#CCCCC(N)=O + C = C#CCCCC + NC=O	exchange of groups with methane	9.7	7.3
C#CCCCC(N)=O + ClCl = C#CCC(Cl)CC(N)=O + Cl	chlorination of a saturated carbon	-29.8	-29.4
C#CCCCC(N)=O + C = C#C + CCCCC(N)=O	exchange of groups with methane	8.2	7.8
C#CCCCC(N)=O + ClCl = C#CCCC(Cl)C(N)=O + Cl	chlorination of a saturated carbon	-28.9	-28.0
C#CCCCC(N)=O + [H][H] = C=CCCCC(N)=O	hydrogenation of the C#C bond to C=C	-39.4	-30.5
C#CCCCC(N)=O + O = C#CCCCC(=O)O + N	hydrolysis of the C(=O)-N bond	0.8	1.1
FC(F)(F)C1=NNCC1 + [H][H] = FC(F)(F)C1CCNN1	hydrogenation of the C=N bond	-16.4	-7.3
FC(F)(F)C1=NNCC1 + ClCl = FC(F)(F)C1=NNC(Cl)C1 + Cl	chlorination of a saturated carbon	-32.7	-32.1
FC(F)(F)C1=NNCC1 + ClCl = FC(F)(F)C1=NNCC1Cl + Cl	chlorination of a saturated carbon	-26.8	-26.1
FC(F)(F)C1=NNCC1 + C = CC1=NNCC1 + FC(F)F	exchange of groups with methane	1.8	0.2